## Geometry, calculated (gas phase, Å, at the energy minimum)

### COc1ccc(COCC(F)F)cc1, C10H12F2O2

26
C10H12F2O2
C 1.490 -0.554 0.790
C -2.217 -0.268 3.777
H 0.973 1.244 -4.395
C 1.223 -0.962 -1.680
H -2.742 0.502 3.211
H -1.387 -0.981 -0.926
H -2.333 -0.675 1.317
H 1.978 -1.746 -1.685
C 0.972 -0.368 2.057
O 1.927 0.194 -2.146
C -0.720 -0.819 -0.088
O -0.823 -0.217 3.540
H -2.623 -1.248 3.521
C -0.411 -0.412 2.261
F -0.158 2.697 -3.622
H 0.433 -1.240 -2.379
H -2.346 -0.088 4.839
C 0.376 1.452 -3.509
H 1.861 2.205 -2.210
H 0.471 1.475 -1.382
H 2.561 -0.516 0.637
F -0.667 0.574 -3.495
H 1.614 -0.193 2.908
C -1.262 -0.642 1.186
C 0.649 -0.784 -0.304
C 1.162 1.370 -2.223

Rotational constants (GHz): 1.341, 0.310, 0.283

### COc1ccc(COCCC#N)cc1, C11H13NO2

27
C11H13NO2
H 2.886 -3.409 0.459
C 0.604 -2.136 1.016
C -0.419 -1.722 1.870
O -0.536 2.638 -0.105
H 1.363 0.848 -0.385
O 0.896 -3.463 1.046
C 1.948 -3.906 0.209
H 2.030 -1.504 -0.477
C -1.571 2.169 -0.934
C -0.053 2.008 -2.863
H 1.716 -3.735 -0.843
H 0.201 2.583 1.751
C -0.526 2.016 1.171
N 0.900 1.486 -3.259
C -0.145 0.559 1.109
C -1.267 2.639 -2.346
C 0.869 0.133 0.259
H -2.535 2.579 -0.612
H -1.130 3.719 -2.352
H -2.097 2.397 -3.009
C -0.789 -0.387 1.905
C 1.246 -1.207 0.202
H 2.043 -4.971 0.390
H -1.631 1.078 -0.906
H -1.591 -0.077 2.565
H -1.503 2.125 1.655
H -0.910 -2.460 2.487

Rotational constants (GHz): 1.148, 0.387, 0.312